**Conformers, computed (gas phase, atoms numbered as in the SMILES, hydrogens last, machine-learned potential, ±0.1 kcal/mol)**

**CS(=O)(=O)CC=C=CC(=O)O**

conformer: shape | energy above the lowest (kcal/mol)
1: C1-S2-C5-C6 67°; S2-C5-C6-C7 -119°; C7-C8-C9-O10 180°; C8-C9-O11-H19 180° | 0.00
2: C1-S2-C5-C6 62°; S2-C5-C6-C7 82°; C7-C8-C9-O10 -156°; C8-C9-O11-H19 12°; hydrogen bond O11-H···O3 1.86 Å | 0.07
3: C1-S2-C5-C6 67°; S2-C5-C6-C7 -117°; C7-C8-C9-O10 3°; C8-C9-O11-H19 -180° | 0.37
4: C1-S2-C5-C6 55°; S2-C5-C6-C7 46°; C7-C8-C9-O10 -5°; C8-C9-O11-H19 -178° | 0.56
5: C1-S2-C5-C6 52°; S2-C5-C6-C7 60°; C7-C8-C9-O10 174°; C8-C9-O11-H19 178° | 1.33

**C[C@@H](OC(=O)c1cccc(C=O)c1)C(=O)NCN**

1: C1-C2-O3-C4 -150°; C2-O3-C4-O5 -4°; O3-C4-C6-C7 0°; C9-C10-C11-O12 0°; C1-C2-C14-O15 -8°; hydrogen bond N16-H···O5 2.07 Å | 0.00
2: C1-C2-O3-C4 -150°; C2-O3-C4-O5 -4°; O3-C4-C6-C7 -179°; C9-C10-C11-O12 1°; C1-C2-C14-O15 -9°; hydrogen bond N16-H···O5 2.09 Å | 0.02
3: C1-C2-O3-C4 -160°; C2-O3-C4-O5 -3°; O3-C4-C6-C7 -3°; C9-C10-C11-O12 0°; C1-C2-C14-O15 76° | 0.44
4: C1-C2-O3-C4 -161°; C2-O3-C4-O5 -2°; O3-C4-C6-C7 179°; C9-C10-C11-O12 -179°; C1-C2-C14-O15 77° | 0.47
5: C1-C2-O3-C4 -177°; C2-O3-C4-O5 4°; O3-C4-C6-C7 -176°; C9-C10-C11-O12 1°; C1-C2-C14-O15 -73° | 1.50

**C#CC/C=C/C=N\O**

1: C2-C3-C4-C5 0°; C4-C5-C6-N7 -180°; C6-N7-O8-H15 -180° | 0.00
2: C2-C3-C4-C5 123°; C4-C5-C6-N7 180°; C6-N7-O8-H15 -180° | 0.53
3: C2-C3-C4-C5 0°; C4-C5-C6-N7 1°; C6-N7-O8-H15 180° | 2.36
4: C2-C3-C4-C5 124°; C4-C5-C6-N7 -1°; C6-N7-O8-H15 180° | 3.29

**C#CC/C=C\C=N\O**

1: C2-C3-C4-C5 125°; C4-C5-C6-N7 179°; C6-N7-O8-H15 -180° | 0.00
2: C2-C3-C4-C5 160°; C4-C5-C6-N7 15°; C6-N7-O8-H15 -178° | 1.68
3: C2-C3-C4-C5 113°; C4-C5-C6-N7 -22°; C6-N7-O8-H15 178° | 2.66

**CCc1cc(CN[C@@H]2CCCCOC2)cc(Sc2nccnn2)c1**

1: C1-C2-C3-C4 87°; C4-C5-C6-N7 159°; C5-C6-N7-C8 -66°; C6-N7-C8-C9 -68°; C15-C16-S17-C18 70° | 0.00
2: C1-C2-C3-C4 -85°; C4-C5-C6-N7 105°; C5-C6-N7-C8 -55°; C6-N7-C8-C9 -77°; C15-C16-S17-C18 -88° | 0.84
3: C1-C2-C3-C4 84°; C4-C5-C6-N7 -133°; C5-C6-N7-C8 -177°; C6-N7-C8-C9 -66°; C15-C16-S17-C18 -82° | 1.62
4: C1-C2-C3-C4 0°; C4-C5-C6-N7 -41°; C5-C6-N7-C8 177°; C6-N7-C8-C9 -82°; C15-C16-S17-C18 91° | 1.97
5: C1-C2-C3-C4 2°; C4-C5-C6-N7 50°; C5-C6-N7-C8 -177°; C6-N7-C8-C9 -66°; C15-C16-S17-C18 -86° | 2.11

**CC(=O)OCC(=O)OC(=O)Cc1ccc(N)cc1**

1: C1-C2-O4-C5 177°; C2-O4-C5-C6 -66°; O4-C5-C6-O7 -23°; C5-C6-O8-C9 33°; C6-O8-C9-O10 26° | 0.00
2: C1-C2-O4-C5 178°; C2-O4-C5-C6 -69°; O4-C5-C6-O7 -19°; C5-C6-O8-C9 27°; C6-O8-C9-O10 11° | 1.29
3: C1-C2-O4-C5 179°; C2-O4-C5-C6 70°; O4-C5-C6-O7 -159°; C5-C6-O8-C9 53°; C6-O8-C9-O10 18° | 1.66